Enthalpies of homolysis of CN1CCC2(NN)CCCCCCC12, calculated (gas phase, 298.15 K, machine-learned potential, ±0.6 kcal/mol)

bond: radicals formed; enthalpy of homolysis (kcal/mol)
C-N: [CH3] + NNC12CCCCCCC1[N]CC2; 77.4
C-N: CN1CC[C]2CCCCCCC21 + [NH]N; 64.7
N-N: CN1CCC2([NH])CCCCCCC12 + [NH2]; 62.7
C-H: [CH2]N1CCC2(NN)CCCCCCC12 + [H]; 92.2
C-H: CN1[CH]CC2(NN)CCCCCCC12 + [H]; 90.0
C-H: CN1C[CH]C2(NN)CCCCCCC12 + [H]; 97.3
N-H: CN1CCC2([N]N)CCCCCCC12 + [H]; 76.7
N-H: CN1CCC2(N[NH])CCCCCCC12 + [H]; 80.2
C-H: CN1CCC2(NN)[CH]CCCCCC12 + [H]; 94.9
C-H: CN1CCC2(NN)C[CH]CCCCC12 + [H]; 94.2
C-H: CN1CCC2(NN)CC[CH]CCCC12 + [H]; 93.3
C-H: CN1CCC2(NN)CCC[CH]CCC12 + [H]; 96.5
C-H: CN1CCC2(NN)CCCC[CH]CC12 + [H]; 95.7
C-H: CN1CCC2(NN)CCCCC[CH]C12 + [H]; 95.7
C-H: CN1CCC2(NN)CCCCCC[C]12 + [H]; 86.0